Calculated binding of pairs of molecules (gas phase, best geometry found, against the relaxed molecules far apart, ±0.4 kJ/mol):

pair                energy gained on contact (kJ/mol)  closest contact
FC(F)F with C=CC=O  18                                 H···O 2.25 Å